Reaction thermochemistry (calculated, gas phase, 298.15 K, ±0.02 eV)

| reaction | type | reaction enthalpy (eV) | ΔG (eV) |
| --- | --- | --- | --- |
| CC(=N)S(C)=O + ClCl → CS(=O)C(=N)CCl + Cl | chlorination of a saturated carbon | -1.068 | -1.037 |